# Reaction thermochemistry, computed (isolated molecules, 298.15 K, ±0.5 to 1.2 kcal/mol)

{"reaction": "CSc1ccc(CO)cn1 + chlorine (ClCl) -> CSc1ccc(CO)c(Cl)n1 + hydrogen chloride (Cl)", "reaction_enthalpy_kcal_per_mol": -31.2}
{"reaction": "COC(=O)C(C)CCCO + methane (C) -> CCC(C)C(=O)OC + ethanol (CCO)", "reaction_enthalpy_kcal_per_mol": 4.7}
{"reaction": "ONc1ccncn1 + chlorine (ClCl) -> ONc1cc(Cl)ncn1 + hydrogen chloride (Cl)", "reaction_enthalpy_kcal_per_mol": -30.7}
{"reaction": "O=C(Nc1cccs1)N(c1ncc(S)c2c(Br)n[nH]c12)C(F)F + water (O) -> 2-aminothiophene (Nc1cccs1) + O=C(O)N(c1ncc(S)c2c(Br)n[nH]c12)C(F)F", "reaction_enthalpy_kcal_per_mol": 5.9}
{"reaction": "CCC1CCCC(C(F)(F)F)O1 + chlorine (ClCl) -> CCC1CC(Cl)CC(C(F)(F)F)O1 + hydrogen chloride (Cl)", "reaction_enthalpy_kcal_per_mol": -31.0}
{"reaction": "C=CC(SC=CN(C)C)C(=O)OC + 1,3-butadiene (C=CC=C) -> C=CC(SC1CC=CCC1N(C)C)C(=O)OC", "reaction_enthalpy_kcal_per_mol": -30.9}
{"reaction": "C=Cc1ccc(C(=O)O)o1 + methanol (CO) -> C=Cc1ccc(C(=O)OC)o1 + water (O)", "reaction_enthalpy_kcal_per_mol": -5.0}
{"reaction": "C#CCCCN=O + chlorine (ClCl) -> C#CC(Cl)CCN=O + hydrogen chloride (Cl)", "reaction_enthalpy_kcal_per_mol": -26.1}
{"reaction": "NC(=O)c1cc(Cc2ccccc2)[nH]n1 + chlorine (ClCl) -> NC(=O)c1cc(Cc2ccc(Cl)cc2)[nH]n1 + hydrogen chloride (Cl)", "reaction_enthalpy_kcal_per_mol": -28.9}
{"reaction": "CC(=O)Oc1cc(-c2ccccc2)c(CO)o1 + chlorine (ClCl) -> O=C(CCl)Oc1cc(-c2ccccc2)c(CO)o1 + hydrogen chloride (Cl)", "reaction_enthalpy_kcal_per_mol": -21.7}
{"reaction": "NC1CCC1Cl + chlorine (ClCl) -> NC1(Cl)CCC1Cl + hydrogen chloride (Cl)", "reaction_enthalpy_kcal_per_mol": -34.9}
{"reaction": "C=CC1CCC(OC(C)=O)CC1N(C)C + hydrogen chloride (Cl) -> CC(=O)OC1CCC(C(C)Cl)C(N(C)C)C1", "reaction_enthalpy_kcal_per_mol": -18.2}